Calculated conformers (gas phase, atoms numbered as in the SMILES, hydrogens last, from a machine-learned potential, ±0.4 kJ/mol)

**O=C(O)CS(=O)(=O)NCS**

| conformer | shape | relative energy (kJ/mol) |
| --- | --- | --- |
| 1 | O1-C2-O3-H11 0°; O1-C2-C4-S5 49°; C2-C4-S5-O6 47°; C4-S5-N8-C9 105°; S5-N8-C9-S10 83° | 0.0 |
| 2 | O1-C2-O3-H11 0°; O1-C2-C4-S5 -35°; C2-C4-S5-O6 -179°; C4-S5-N8-C9 -107°; S5-N8-C9-S10 -83° | 0.0 |
| 3 | O1-C2-O3-H11 -1°; O1-C2-C4-S5 60°; C2-C4-S5-O6 52°; C4-S5-N8-C9 -66°; S5-N8-C9-S10 -165° | 0.1 |
| 4 | O1-C2-O3-H11 2°; O1-C2-C4-S5 -69°; C2-C4-S5-O6 -173°; C4-S5-N8-C9 -90°; S5-N8-C9-S10 132° | 1.4 |
| 5 | O1-C2-O3-H11 -173°; O1-C2-C4-S5 136°; C2-C4-S5-O6 54°; C4-S5-N8-C9 -92°; S5-N8-C9-S10 177°; hydrogen bond O3-H···O6 1.89 Å | 9.2 |

**O=CCNS(=O)(=O)CC(F)(F)F**

| conformer | shape | relative energy (kJ/mol) |
| --- | --- | --- |
| 1 | O1-C2-C3-N4 -1°; C2-C3-N4-S5 137°; C3-N4-S5-O6 -9°; N4-S5-C8-C9 -71°; S5-C8-C9-F10 172° | 0.0 |
| 2 | O1-C2-C3-N4 -5°; C2-C3-N4-S5 87°; C3-N4-S5-O6 25°; N4-S5-C8-C9 -71°; S5-C8-C9-F10 47° | 1.5 |
| 3 | O1-C2-C3-N4 -7°; C2-C3-N4-S5 165°; C3-N4-S5-O6 173°; N4-S5-C8-C9 -66°; S5-C8-C9-F10 172° | 4.7 |
| 4 | O1-C2-C3-N4 2°; C2-C3-N4-S5 -152°; C3-N4-S5-O6 13°; N4-S5-C8-C9 -71°; S5-C8-C9-F10 -69° | 5.6 |
| 5 | O1-C2-C3-N4 1°; C2-C3-N4-S5 -79°; C3-N4-S5-O6 -137°; N4-S5-C8-C9 -178°; S5-C8-C9-F10 -60° | 9.4 |